Reaction thermochemistry (calculated, isolated molecules, 298.15 K, ±3 kJ/mol)

| reaction | type | heat of reaction (kJ/mol) | ΔG (kJ/mol) | log10 K |
| --- | --- | --- | --- | --- |
| C=CC1CCN(OC)C1 + Br -> CON1CCC(CCBr)C1 | addition of hydrogen bromide to the C=C bond | -69.6 | -23.8 | 4.2 |
| C=CC1CCN(OC)C1 + Cl -> CON1CCC(C(C)Cl)C1 | addition of hydrogen chloride to the C=C bond | -77.5 | -29.8 | 5.2 |